**Vibrations of C#C[C@H]1C[C@@H](SC)CO1, C7H10OS (calculated, gas phase, harmonic)**

Vibrational wavenumbers, cm⁻¹: 17, 64, 133, 164, 172, 202, 256, 301, 352, 487, 513, 551, 641, 674, 728, 742, 816, 829, 940, 951, 975, 982, 1005, 1030, 1074, 1103, 1119, 1197, 1244, 1276, 1300, 1317, 1335, 1360, 1364, 1384, 1478, 1492, 1499, 1520, 2170, 3013, 3043, 3061, 3077, 3093, 3128, 3132, 3140, 3146, 3463
Zero-point energy: 407 kJ/mol
Entropy at 298.15 K (vibrations below 60 cm^-1 counted as 60): 410.0 J/(mol K)
Rotational constants (GHz): 3.059, 0.768, 0.713